## Bonds broken and formed, computed (gas phase, 298.15 K, bond dissociation enthalpies in kJ/mol, ±2 kJ/mol)

CSC1CCN(C)CC1 + ClCl (chlorine) -> CSC1CCN(CCl)CC1 + Cl (hydrogen chloride): ΔH -141.1 kJ/mol
  broken: C-H in CSC1CCN(C)CC1 388.3, Cl-Cl in ClCl (chlorine) 242.0
  formed: C-Cl in CSC1CCN(CCl)CC1 340.3, H-Cl in Cl (hydrogen chloride) 431.1

C1=CCC=C1 (cyclopentadiene) + BrBr (bromine) -> Br (hydrogen bromide) + BrC1C=CC=C1: ΔH -39.3 kJ/mol
  broken: H-C in C1=CCC=C1 (cyclopentadiene) 346.1, Br-Br in BrBr (bromine) 192.5
  formed: H-Br in Br (hydrogen bromide) 364.7, C-Br in BrC1C=CC=C1 213.2

CC=NC(=O)CS + F (hydrogen fluoride) -> FCS + CC=NC=O: ΔH 84.3 kJ/mol
  broken: C-C in CC=NC(=O)CS 276.1, F-H in F (hydrogen fluoride) 570.3
  formed: C-F in FCS 441.7, C-H in CC=NC=O 320.4

O=CC1COC(F)C1 + CCl (chloromethane) -> CF (fluoromethane) + O=CC1COC(Cl)C1: ΔH 31.0 kJ/mol
  broken: F-C in O=CC1COC(F)C1 492.1, C-Cl in CCl (chloromethane) 349.7
  formed: F-C in CF (fluoromethane) 461.5, C-Cl in O=CC1COC(Cl)C1 349.3